## Bond lengths and angles of C=C[C@H](S/C=C\Cl)[S@@](C)=O, computed (gas phase, atoms numbered as in the SMILES, hydrogens last)

bond: length (Å)
C1=C2: 1.332
C2-C3: 1.494
C3-S4: 1.801
S4-C5: 1.747
C5=C6: 1.332
C6-Cl7: 1.723
C3-S8: 1.854
S8-C9: 1.792
S8=O10: 1.482

angle: value (degrees)
C1-C2-C3: 123.1
C2-C3-S4: 109.2
C2-C3-S8: 109.1
S4-C3-S8: 115.0
C3-S4-C5: 101.1
S4-C5-C6: 122.3
C5-C6-Cl7: 122.3
C3-S8-C9: 98.2
C3-S8-O10: 107.3
C9-S8-O10: 106.2